Conformers, computed (gas phase, atoms numbered as in the SMILES, hydrogens last, from a machine-learned potential, ±0.1 kcal/mol)

CSc1cccc(C(=O)OCF)c1

| conformer | shape | energy above the lowest (kcal/mol) |
| --- | --- | --- |
| 1 | C1-S2-C3-C4 -180°; C6-C7-C8-O9 -180°; C7-C8-O10-C11 -178°; C8-O10-C11-F12 84° | 0.00 |
| 2 | C1-S2-C3-C4 -179°; C6-C7-C8-O9 3°; C7-C8-O10-C11 -177°; C8-O10-C11-F12 85° | 0.27 |
| 3 | C1-S2-C3-C4 57°; C6-C7-C8-O9 -2°; C7-C8-O10-C11 177°; C8-O10-C11-F12 -84° | 1.60 |
| 4 | C1-S2-C3-C4 -64°; C6-C7-C8-O9 177°; C7-C8-O10-C11 177°; C8-O10-C11-F12 -84° | 1.76 |

CSc1cccc(C(=O)OCN(C)C)c1

| conformer | shape | energy above the lowest (kcal/mol) |
| --- | --- | --- |
| 1 | C1-S2-C3-C4 -178°; C6-C7-C8-O9 -176°; C7-C8-O10-C11 -175°; C8-O10-C11-N12 101°; O10-C11-N12-C13 62° | 0.00 |
| 2 | C1-S2-C3-C4 -180°; C6-C7-C8-O9 -177°; C7-C8-O10-C11 -179°; C8-O10-C11-N12 -177°; O10-C11-N12-C13 -64° | 0.33 |
| 3 | C1-S2-C3-C4 1°; C6-C7-C8-O9 -1°; C7-C8-O10-C11 -180°; C8-O10-C11-N12 177°; O10-C11-N12-C13 65° | 0.79 |
| 4 | C1-S2-C3-C4 -1°; C6-C7-C8-O9 179°; C7-C8-O10-C11 179°; C8-O10-C11-N12 180°; O10-C11-N12-C13 -65° | 0.99 |
| 5 | C1-S2-C3-C4 -56°; C6-C7-C8-O9 0°; C7-C8-O10-C11 -180°; C8-O10-C11-N12 180°; O10-C11-N12-C13 -65° | 1.75 |

CSc1cccc(C(=O)OCN)c1

| conformer | shape | energy above the lowest (kcal/mol) |
| --- | --- | --- |
| 1 | C1-S2-C3-C4 -179°; C6-C7-C8-O9 -178°; C7-C8-O10-C11 -180°; C8-O10-C11-N12 -178°; O10-C11-N12-H22 62° | 0.00 |
| 2 | C1-S2-C3-C4 0°; C6-C7-C8-O9 -2°; C7-C8-O10-C11 -180°; C8-O10-C11-N12 177°; O10-C11-N12-H22 61° | 0.49 |
| 3 | C1-S2-C3-C4 -2°; C6-C7-C8-O9 -180°; C7-C8-O10-C11 -180°; C8-O10-C11-N12 180°; O10-C11-N12-H22 -61° | 0.66 |
| 4 | C1-S2-C3-C4 -128°; C6-C7-C8-O9 0°; C7-C8-O10-C11 180°; C8-O10-C11-N12 179°; O10-C11-N12-H22 -62° | 1.41 |
| 5 | C1-S2-C3-C4 -101°; C6-C7-C8-O9 4°; C7-C8-O10-C11 179°; C8-O10-C11-N12 -176°; O10-C11-N12-H22 -61° | 1.57 |

CSc1cccc(C(=O)OCNC(C)=O)c1

| conformer | shape | energy above the lowest (kcal/mol) |
| --- | --- | --- |
| 1 | C1-S2-C3-C4 -180°; C6-C7-C8-O9 2°; C7-C8-O10-C11 -180°; C8-O10-C11-N12 69°; O10-C11-N12-C13 87° | 0.00 |
| 2 | C1-S2-C3-C4 -180°; C6-C7-C8-O9 1°; C7-C8-O10-C11 180°; C8-O10-C11-N12 68°; O10-C11-N12-C13 89° | 0.04 |
| 3 | C1-S2-C3-C4 -1°; C6-C7-C8-O9 177°; C7-C8-O10-C11 -180°; C8-O10-C11-N12 -69°; O10-C11-N12-C13 -87° | 0.53 |
| 4 | C1-S2-C3-C4 55°; C6-C7-C8-O9 2°; C7-C8-O10-C11 -179°; C8-O10-C11-N12 -68°; O10-C11-N12-C13 -91° | 1.64 |
| 5 | C1-S2-C3-C4 0°; C6-C7-C8-O9 -3°; C7-C8-O10-C11 178°; C8-O10-C11-N12 177°; O10-C11-N12-C13 86° | 3.49 |